**Computed proton affinities (gas phase, 298.15 K, machine-learned potential, ±0.5 kcal/mol)**

O=C(O)c1nccc(C2CC2)n1:

| ion formed | atom | proton affinity (kcal/mol) |
| --- | --- | --- |
| O=C(O)c1nc(C2CC2)cc[nH+]1 | N | 218.1 |
| O=C(O)c1nccc(C2CC2)[nH+]1 | N | 217.5 |
| OC(=[OH+])c1nccc(C2CC2)n1 | O | 206.8 |

O=C(O)c1nccc(F)n1:

| ion formed | atom | proton affinity (kcal/mol) |
| --- | --- | --- |
| O=C(O)c1nc(F)cc[nH+]1 | N | 208.3 |
| O=C(O)c1nccc(F)[nH+]1 | N | 202.1 |
| OC(=[OH+])c1nccc(F)n1 | O | 198.6 |
| O=C([OH2+])c1nccc(F)n1 | O | 176.5 |

O=C(O)c1nccc(O)n1:

| ion formed | atom | proton affinity (kcal/mol) |
| --- | --- | --- |
| O=C(O)c1nc(O)cc[nH+]1 | N | 215.4 |
| O=C(O)c1nccc(O)[nH+]1 | N | 207.8 |
| OC(=[OH+])c1nccc(O)n1 | O | 201.6 |
| O=C(O)c1nccc([OH2+])n1 | O | 160.5 |

O=Cc1ccnc(-c2ccccc2)n1:

| ion formed | atom | proton affinity (kcal/mol) |
| --- | --- | --- |
| O=Cc1ccnc(-c2ccccc2)[nH+]1 | N | 217.2 |
| O=Cc1cc[nH+]c(-c2ccccc2)n1 | N | 215.3 |
| [OH+]=Cc1ccnc(-c2ccccc2)n1 | O | 195.5 |

O=Cc1ccnc(CO)n1:

| ion formed | atom | proton affinity (kcal/mol) |
| --- | --- | --- |
| O=Cc1ccnc(CO)[nH+]1 | N | 215.9 |
| O=Cc1cc[nH+]c(CO)n1 | N | 215.3 |
| OCc1nccc(C=[OH+])n1 | O | 192.4 |

O=Cc1ccnc(Cl)n1:

| ion formed | atom | proton affinity (kcal/mol) |
| --- | --- | --- |
| O=Cc1ccnc(Cl)[nH+]1 | N | 204.4 |
| O=Cc1cc[nH+]c(Cl)n1 | N | 203.0 |
| [OH+]=Cc1ccnc(Cl)n1 | O | 187.1 |

O=Cc1ccnc(F)n1:

| ion formed | atom | proton affinity (kcal/mol) |
| --- | --- | --- |
| O=Cc1ccnc(F)[nH+]1 | N | 199.7 |
| O=Cc1cc[nH+]c(F)n1 | N | 198.3 |
| [OH+]=Cc1ccnc(F)n1 | O | 185.2 |

O=Cc1ccnc(O)n1:

| ion formed | atom | proton affinity (kcal/mol) |
| --- | --- | --- |
| O=Cc1ccnc(O)[nH+]1 | N | 211.0 |
| O=Cc1cc[nH+]c(O)n1 | N | 209.2 |
| Oc1nccc(C=[OH+])n1 | O | 192.4 |
| O=Cc1ccnc([OH2+])n1 | O | 169.5 |